Calculated conformers of Nc1ccc(C(=O)/C=C/CO)cc1 (gas phase, atoms numbered as in the SMILES, hydrogens last, ±0.004 eV)

| conformer | shape | ΔE (eV) |
| --- | --- | --- |
| 1 | H14-N1-C2-C3 -159°; C4-C5-C6-O7 11°; C5-C6-C8-C9 -167°; C8-C9-C10-O11 6°; C9-C10-O11-H22 65° | 0.000 |
| 2 | H14-N1-C2-C3 25°; C4-C5-C6-O7 170°; C5-C6-C8-C9 171°; C8-C9-C10-O11 0°; C9-C10-O11-H22 180° | 0.010 |
| 3 | H14-N1-C2-C3 -25°; C4-C5-C6-O7 -170°; C5-C6-C8-C9 -170°; C8-C9-C10-O11 -124°; C9-C10-O11-H22 56° | 0.038 |
| 4 | H14-N1-C2-C3 158°; C4-C5-C6-O7 -152°; C5-C6-C8-C9 33°; C8-C9-C10-O11 -1°; C9-C10-O11-H22 -63° | 0.058 |
| 5 | H14-N1-C2-C3 -158°; C4-C5-C6-O7 -23°; C5-C6-C8-C9 -32°; C8-C9-C10-O11 121°; C9-C10-O11-H22 -58° | 0.068 |